# Enthalpies of isomers of C8H15OP (calculated, isolated molecules, 298.15 K, from a machine-learned potential, ±0.5 kcal/mol)

isomer	relative enthalpy (kcal/mol)
CC#C[C@@H](CO)CP(C)C	0.0
C#CC[C@@H](CO)CP(C)C	3.3
C#CCC[C@@H](CO)P(C)C	6.6